# Weakest bonds (computed, gas phase, 298.15 K, machine-learned potential, ±0.02 eV)

molecule: weakest bond | bond dissociation enthalpy (eV)
CNC(=O)COOC: O-O | 1.649
COOc1ccc(S)cc1: O-O | 0.608
C#CCCOOC(C)=O: O-O | 1.549
methyl nitrate, CO[N+](=O)[O-]: N-O | 1.811
CSCCCCOO: O-O | 1.909
OOC1CCCC1: O-O | 1.915
C[Si](C)(C)COO: O-O | 1.542
CC(=O)OOCc1ccc(N)cc1: O-O | 1.615